Isomers of C11H16N4O3S, computed (isolated molecules, 298.15 K, ±0.3 kcal/mol)

isomer	enthalpy above the lowest of these (kcal/mol)
CS[C@H]1OCC[C@H]2CC[C@H](C(=O)Nc3nnon3)[C@H]21	0.0
CS[C@H]1OCC[C@@H]2CC[C@H](C(=O)Nc3nnon3)[C@H]21	0.0
CS[C@H]1OCC[C@H]2CC[C@@H](C(=O)Nc3nnon3)[C@@H]21	0.4
CS[C@H]1OCC[C@@H]2CC[C@H](C(=O)Nc3nnon3)[C@@H]21	0.9